Calculated reaction thermochemistry (isolated molecules, 298.15 K, ±0.7 kcal/mol)

{"reaction": "CC(C)c1ccc(CN)[nH]1 + methane (C) -> propane (CCC) + Cc1ccc(CN)[nH]1", "type": "exchange of groups with methane", "reaction_enthalpy_kcal_per_mol": 3.7, "delta_g_kcal_per_mol": 1.7}
{"reaction": "CC(C)c1ccc(CN)[nH]1 + methane (C) -> methylamine (CN) + Cc1ccc(C(C)C)[nH]1", "type": "exchange of groups with methane", "reaction_enthalpy_kcal_per_mol": 5.7, "delta_g_kcal_per_mol": 3.4}
{"reaction": "CC(C)c1ccc(CN)[nH]1 + chlorine (ClCl) -> CC(C)(Cl)c1ccc(CN)[nH]1 + hydrogen chloride (Cl)", "type": "chlorination of a saturated carbon", "reaction_enthalpy_kcal_per_mol": -33.4, "delta_g_kcal_per_mol": -32.2}
{"reaction": "CC(C)c1ccc(CN)[nH]1 + chlorine (ClCl) -> CC(C)c1cc(Cl)c(CN)[nH]1 + hydrogen chloride (Cl)", "type": "chlorination of the aromatic ring", "reaction_enthalpy_kcal_per_mol": -28.8, "delta_g_kcal_per_mol": -28.2}
{"reaction": "CC(C)c1ccc(CO)[nH]1 + nitric acid (O[N+](=O)[O-]) -> CC(C)c1cc([N+](=O)[O-])c(CO)[nH]1 + water (O)", "type": "nitration of the aromatic ring with nitric acid", "reaction_enthalpy_kcal_per_mol": -33.4, "delta_g_kcal_per_mol": -31.7}
{"reaction": "CC(C)c1ccc(CO)[nH]1 -> CC(C)c1ccc(C=O)[nH]1 + hydrogen ([H][H])", "type": "loss of hydrogen from the alcohol", "reaction_enthalpy_kcal_per_mol": 10.1, "delta_g_kcal_per_mol": 2.0}
{"reaction": "CC(C)c1ccc(CO)[nH]1 + methane (C) -> methanol (CO) + Cc1ccc(C(C)C)[nH]1", "type": "exchange of groups with methane", "reaction_enthalpy_kcal_per_mol": 6.1, "delta_g_kcal_per_mol": 3.9}
{"reaction": "CC(C)c1ccc(CO)[nH]1 + chlorine (ClCl) -> CC(C)c1[nH]c(CO)cc1Cl + hydrogen chloride (Cl)", "type": "chlorination of the aromatic ring", "reaction_enthalpy_kcal_per_mol": -28.3, "delta_g_kcal_per_mol": -27.8}
{"reaction": "CC(C)c1ccc(Cl)[nH]1 + methane (C) -> ethane (CC) + CCc1ccc(Cl)[nH]1", "type": "exchange of groups with methane", "reaction_enthalpy_kcal_per_mol": 4.0, "delta_g_kcal_per_mol": 2.8}
{"reaction": "CC(C)c1ccc(Cl)[nH]1 + chlorine (ClCl) -> CC(C)(Cl)c1ccc(Cl)[nH]1 + hydrogen chloride (Cl)", "type": "chlorination of a saturated carbon", "reaction_enthalpy_kcal_per_mol": -32.9, "delta_g_kcal_per_mol": -31.8}
{"reaction": "CC(C)c1ccc(Cl)[nH]1 + chlorine (ClCl) -> CC(CCl)c1ccc(Cl)[nH]1 + hydrogen chloride (Cl)", "type": "chlorination of a saturated carbon", "reaction_enthalpy_kcal_per_mol": -29.5, "delta_g_kcal_per_mol": -28.5}
{"reaction": "CC(C)c1ccc(Cl)[nH]1 + chlorine (ClCl) -> CC(C)c1cc(Cl)c(Cl)[nH]1 + hydrogen chloride (Cl)", "type": "chlorination of the aromatic ring", "reaction_enthalpy_kcal_per_mol": -26.7, "delta_g_kcal_per_mol": -26.2}
{"reaction": "CC(C)c1ccc(N(C)C)[nH]1 + chlorine (ClCl) -> CC(CCl)c1ccc(N(C)C)[nH]1 + hydrogen chloride (Cl)", "type": "chlorination of a saturated carbon", "reaction_enthalpy_kcal_per_mol": -29.8, "delta_g_kcal_per_mol": -28.9}
{"reaction": "CC(C)c1ccc(N(C)C)[nH]1 + chlorine (ClCl) -> CC(C)c1ccc(N(C)CCl)[nH]1 + hydrogen chloride (Cl)", "type": "chlorination of a saturated carbon", "reaction_enthalpy_kcal_per_mol": -34.5, "delta_g_kcal_per_mol": -33.9}
{"reaction": "CC(C)c1ccc(N(C)C)[nH]1 + methane (C) -> ethane (CC) + CCc1ccc(N(C)C)[nH]1", "type": "exchange of groups with methane", "reaction_enthalpy_kcal_per_mol": 4.2, "delta_g_kcal_per_mol": 2.9}
{"reaction": "CC(C)c1ccc(N(C)C)[nH]1 + nitric acid (O[N+](=O)[O-]) -> CC(C)c1[nH]c(N(C)C)cc1[N+](=O)[O-] + water (O)", "type": "nitration of the aromatic ring with nitric acid", "reaction_enthalpy_kcal_per_mol": -33.4, "delta_g_kcal_per_mol": -31.6}
{"reaction": "CC(C)c1ccc(N)[nH]1 + nitric acid (O[N+](=O)[O-]) -> CC(C)c1cc([N+](=O)[O-])c(N)[nH]1 + water (O)", "type": "nitration of the aromatic ring with nitric acid", "reaction_enthalpy_kcal_per_mol": -37.0, "delta_g_kcal_per_mol": -34.5}
{"reaction": "CC(C)c1ccc(N)[nH]1 + chlorine (ClCl) -> CC(C)c1[nH]c(N)cc1Cl + hydrogen chloride (Cl)", "type": "chlorination of the aromatic ring", "reaction_enthalpy_kcal_per_mol": -28.5, "delta_g_kcal_per_mol": -28.2}
{"reaction": "CC(C)c1ccc(N)[nH]1 + nitric acid (O[N+](=O)[O-]) -> CC(C)c1[nH]c(N)cc1[N+](=O)[O-] + water (O)", "type": "nitration of the aromatic ring with nitric acid", "reaction_enthalpy_kcal_per_mol": -33.1, "delta_g_kcal_per_mol": -31.3}
{"reaction": "CC(C)c1ccc(N)[nH]1 + methane (C) -> propane (CCC) + Cc1ccc(N)[nH]1", "type": "exchange of groups with methane", "reaction_enthalpy_kcal_per_mol": 3.9, "delta_g_kcal_per_mol": 1.8}
{"reaction": "CC(C)c1ccc(OC(F)(F)F)[nH]1 + chlorine (ClCl) -> CC(CCl)c1ccc(OC(F)(F)F)[nH]1 + hydrogen chloride (Cl)", "type": "chlorination of a saturated carbon", "reaction_enthalpy_kcal_per_mol": -28.3, "delta_g_kcal_per_mol": -27.3}
{"reaction": "CC(C)c1ccc(OC(F)(F)F)[nH]1 + chlorine (ClCl) -> CC(C)c1cc(Cl)c(OC(F)(F)F)[nH]1 + hydrogen chloride (Cl)", "type": "chlorination of the aromatic ring", "reaction_enthalpy_kcal_per_mol": -25.9, "delta_g_kcal_per_mol": -25.5}
{"reaction": "CC(C)c1ccc(OC(F)(F)F)[nH]1 + methane (C) -> ethane (CC) + CCc1ccc(OC(F)(F)F)[nH]1", "type": "exchange of groups with methane", "reaction_enthalpy_kcal_per_mol": 4.2, "delta_g_kcal_per_mol": 2.8}
{"reaction": "CC(C)c1ccc(OC(F)(F)F)[nH]1 + nitric acid (O[N+](=O)[O-]) -> CC(C)c1[nH]c(OC(F)(F)F)cc1[N+](=O)[O-] + water (O)", "type": "nitration of the aromatic ring with nitric acid", "reaction_enthalpy_kcal_per_mol": -29.8, "delta_g_kcal_per_mol": -27.8}
{"reaction": "CC(C)c1ccc(P(C)C)[nH]1 + methane (C) -> ethane (CC) + CCc1ccc(P(C)C)[nH]1", "type": "exchange of groups with methane", "reaction_enthalpy_kcal_per_mol": 4.0, "delta_g_kcal_per_mol": 2.8}
{"reaction": "CC(C)c1ccc(P(C)C)[nH]1 + chlorine (ClCl) -> CC(C)c1cc(Cl)c(P(C)C)[nH]1 + hydrogen chloride (Cl)", "type": "chlorination of the aromatic ring", "reaction_enthalpy_kcal_per_mol": -28.7, "delta_g_kcal_per_mol": -28.0}
{"reaction": "CC(C)c1ccc(P(C)C)[nH]1 + methane (C) -> propane (CCC) + Cc1ccc(P(C)C)[nH]1", "type": "exchange of groups with methane", "reaction_enthalpy_kcal_per_mol": 3.7, "delta_g_kcal_per_mol": 1.5}
{"reaction": "CC(C)c1ccc(P(C)C)[nH]1 + chlorine (ClCl) -> CC(C)c1[nH]c(P(C)C)cc1Cl + hydrogen chloride (Cl)", "type": "chlorination of the aromatic ring", "reaction_enthalpy_kcal_per_mol": -28.0, "delta_g_kcal_per_mol": -27.3}
{"reaction": "CC(C)c1ccc(S(C)(=O)=O)[nH]1 + methane (C) -> propane (CCC) + Cc1ccc(S(C)(=O)=O)[nH]1", "type": "exchange of groups with methane", "reaction_enthalpy_kcal_per_mol": 3.9, "delta_g_kcal_per_mol": 1.5}
{"reaction": "CC(C)c1ccc(S(C)(=O)=O)[nH]1 + nitric acid (O[N+](=O)[O-]) -> CC(C)c1cc([N+](=O)[O-])c(S(C)(=O)=O)[nH]1 + water (O)", "type": "nitration of the aromatic ring with nitric acid", "reaction_enthalpy_kcal_per_mol": -27.3, "delta_g_kcal_per_mol": -25.6}
{"reaction": "CC(C)c1ccc(S(C)(=O)=O)[nH]1 + chlorine (ClCl) -> CC(CCl)c1ccc(S(C)(=O)=O)[nH]1 + hydrogen chloride (Cl)", "type": "chlorination of a saturated carbon", "reaction_enthalpy_kcal_per_mol": -28.7, "delta_g_kcal_per_mol": -27.9}
{"reaction": "CC(C)c1ccc(S(C)(=O)=O)[nH]1 + chlorine (ClCl) -> CC(C)c1[nH]c(S(C)(=O)=O)cc1Cl + hydrogen chloride (Cl)", "type": "chlorination of the aromatic ring", "reaction_enthalpy_kcal_per_mol": -27.3, "delta_g_kcal_per_mol": -26.9}
{"reaction": "CC(C)c1ccc([SiH3])[nH]1 + chlorine (ClCl) -> CC(C)c1[nH]c([SiH3])cc1Cl + hydrogen chloride (Cl)", "type": "chlorination of the aromatic ring", "reaction_enthalpy_kcal_per_mol": -28.3, "delta_g_kcal_per_mol": -27.8}
{"reaction": "CC(C)c1ccc([SiH3])[nH]1 + nitric acid (O[N+](=O)[O-]) -> CC(C)c1cc([N+](=O)[O-])c([SiH3])[nH]1 + water (O)", "type": "nitration of the aromatic ring with nitric acid", "reaction_enthalpy_kcal_per_mol": -34.7, "delta_g_kcal_per_mol": -32.1}
{"reaction": "CC(C)c1ccc([SiH3])[nH]1 + chlorine (ClCl) -> CC(C)c1cc(Cl)c([SiH3])[nH]1 + hydrogen chloride (Cl)", "type": "chlorination of the aromatic ring", "reaction_enthalpy_kcal_per_mol": -28.9, "delta_g_kcal_per_mol": -28.2}
{"reaction": "CC(C)c1ccc([SiH3])[nH]1 + methane (C) -> ethane (CC) + CCc1ccc([SiH3])[nH]1", "type": "exchange of groups with methane", "reaction_enthalpy_kcal_per_mol": 3.7, "delta_g_kcal_per_mol": 2.5}
{"reaction": "CC(C)c1ccc([Si](C)(C)C)[nH]1 + chlorine (ClCl) -> CC(C)c1cc(Cl)c([Si](C)(C)C)[nH]1 + hydrogen chloride (Cl)", "type": "chlorination of the aromatic ring", "reaction_enthalpy_kcal_per_mol": -29.6, "delta_g_kcal_per_mol": -28.8}
{"reaction": "CC(C)c1ccc([Si](C)(C)C)[nH]1 + methane (C) -> ethane (CC) + CCc1ccc([Si](C)(C)C)[nH]1", "type": "exchange of groups with methane", "reaction_enthalpy_kcal_per_mol": 4.1, "delta_g_kcal_per_mol": 2.9}
{"reaction": "CC(C)c1ccc([Si](C)(C)C)[nH]1 + chlorine (ClCl) -> CC(C)c1ccc([Si](C)(C)CCl)[nH]1 + hydrogen chloride (Cl)", "type": "chlorination of a saturated carbon", "reaction_enthalpy_kcal_per_mol": -27.7, "delta_g_kcal_per_mol": -26.7}
{"reaction": "CC(C)c1ccc([Si](C)(C)C)[nH]1 + nitric acid (O[N+](=O)[O-]) -> CC(C)c1[nH]c([Si](C)(C)C)cc1[N+](=O)[O-] + water (O)", "type": "nitration of the aromatic ring with nitric acid", "reaction_enthalpy_kcal_per_mol": -33.1, "delta_g_kcal_per_mol": -31.1}
{"reaction": "CC(C)c1ccc[nH]1 + methane (C) -> ethane (CC) + CCc1ccc[nH]1", "type": "exchange of groups with methane", "reaction_enthalpy_kcal_per_mol": 4.0, "delta_g_kcal_per_mol": 2.8}
{"reaction": "CC(C)c1ccc[nH]1 + chlorine (ClCl) -> CC(C)(Cl)c1ccc[nH]1 + hydrogen chloride (Cl)", "type": "chlorination of a saturated carbon", "reaction_enthalpy_kcal_per_mol": -32.5, "delta_g_kcal_per_mol": -31.3}
{"reaction": "CC(C)c1ccc[nH]1 + nitric acid (O[N+](=O)[O-]) -> CC(C)c1ccc([N+](=O)[O-])[nH]1 + water (O)", "type": "nitration of the aromatic ring with nitric acid", "reaction_enthalpy_kcal_per_mol": -32.6, "delta_g_kcal_per_mol": -31.0}
{"reaction": "CC(C)c1ccc[nH]1 + chlorine (ClCl) -> CC(C)c1cc(Cl)c[nH]1 + hydrogen chloride (Cl)", "type": "chlorination of the aromatic ring", "reaction_enthalpy_kcal_per_mol": -27.6, "delta_g_kcal_per_mol": -27.1}
{"reaction": "CCc1ccc(Br)[nH]1 + nitric acid (O[N+](=O)[O-]) -> CCc1cc([N+](=O)[O-])c(Br)[nH]1 + water (O)", "type": "nitration of the aromatic ring with nitric acid", "reaction_enthalpy_kcal_per_mol": -28.3, "delta_g_kcal_per_mol": -26.8}
{"reaction": "CCc1ccc(Br)[nH]1 + chlorine (ClCl) -> CCc1cc(Cl)c(Br)[nH]1 + hydrogen chloride (Cl)", "type": "chlorination of the aromatic ring", "reaction_enthalpy_kcal_per_mol": -26.8, "delta_g_kcal_per_mol": -26.4}
{"reaction": "CCc1ccc(Br)[nH]1 + chlorine (ClCl) -> CC(Cl)c1ccc(Br)[nH]1 + hydrogen chloride (Cl)", "type": "chlorination of a saturated carbon", "reaction_enthalpy_kcal_per_mol": -30.8, "delta_g_kcal_per_mol": -29.8}
{"reaction": "CCc1ccc(Br)[nH]1 + chlorine (ClCl) -> CCc1[nH]c(Br)cc1Cl + hydrogen chloride (Cl)", "type": "chlorination of the aromatic ring", "reaction_enthalpy_kcal_per_mol": -27.7, "delta_g_kcal_per_mol": -27.3}